## Acidities, calculated (isolated molecules, 298.15 K, ±0.5 kcal/mol)

### CC(=O)Oc1ccc(C#N)o1

ion formed	atom	deprotonation enthalpy (kcal/mol)
[CH2-]C(=O)Oc1ccc(C#N)o1	C	347.5

### CNCNC1CC1

ion formed	atom	deprotonation enthalpy (kcal/mol)
CNC[N-]C1CC1	N	383.4
C[N-]CNC1CC1	N	387.1

### CC(C)(C)CC(=O)C=CCC(N)=O

ion formed	atom	deprotonation enthalpy (kcal/mol)
CC(C)(C)CC(=O)C=C[CH-]C(N)=O	C	338.1
CC(C)(C)[CH-]C(=O)C=CCC(N)=O	C	344.3
CC(C)(C)CC(=O)C=CCC([NH-])=O	N	351.0

### C=Cc1cnc(C(N)=O)nc1

ion formed	atom	deprotonation enthalpy (kcal/mol)
C=Cc1cnc(C([NH-])=O)nc1	N	361.8

### CC(=N)OC[N+](=O)[O-]

ion formed	atom	deprotonation enthalpy (kcal/mol)
CC(=N)O[CH-][N+](=O)[O-]	C	352.0

### CC(C)c1cncc(N)c1

ion formed	atom	deprotonation enthalpy (kcal/mol)
CC(C)c1cncc([NH-])c1	N	361.5